**Electron affinities of radicals, computed (gas phase, 298.15 K, ±0.6 kcal/mol)**

radical	anion	electron affinity (kcal/mol)
[NH]C1CCC(=O)C(Cc2ccccc2)C1	[NH-]C1CCC(=O)C(Cc2ccccc2)C1	32.2
NC1C[CH]C(=O)C(Cc2ccccc2)C1	NC1C[CH-]C(=O)C(Cc2ccccc2)C1	44.0
NC1CCC(=O)[C](Cc2ccccc2)C1	NC1CCC(=O)[C-](Cc2ccccc2)C1	42.5
[CH2]S(=O)(=O)c1cnccc1Cl	[CH2-]S(=O)(=O)c1cnccc1Cl	63.1
C=CC([CH]C#N)CC(C=C)c1ccc(F)cc1	C=CC([CH-]C#N)CC(C=C)c1ccc(F)cc1	40.0
[C]#CCNS(=O)(=O)CCN	[C-]#CCNS(=O)(=O)CCN	88.4
C#CC[N]S(=O)(=O)CCN	C#CC[N-]S(=O)(=O)CCN	76.3
C#CCNS(=O)(=O)[CH]CN	C#CCNS(=O)(=O)[CH-]CN	49.9